Reaction energies (computed, gas phase, 298.15 K, machine-learned potential, ±0.6 kcal/mol)

| reaction | reaction enthalpy (kcal/mol) |
| --- | --- |
| CCC(C)CCF + chlorine (ClCl) = CCC(C)(Cl)CCF + hydrogen chloride (Cl) | -33.8 |
| CCC(C)CCF + methane (C) = ethane (CC) + CCCCCF | 2.7 |
| CCC(C)CCF + methane (C) = propane (CCC) + CCCCF | 2.7 |
| CCC(C)CCF + chlorine (ClCl) = CCC(C)C(Cl)CF + hydrogen chloride (Cl) | -30.9 |
| CCC(C)CCNC(C)=O + water (O) = acetic acid (CC(=O)O) + CCC(C)CCN | 6.3 |
| CCC(C)CCNC(C)=O + methane (C) = propane (CCC) + CCCCNC(C)=O | 3.3 |
| CCC(C)CCNC(C)=O + methane (C) = CCC(C)C + CCNC(C)=O | 2.2 |
| CCC(C)CCNC(C)=O + chlorine (ClCl) = CCC(C)CC(Cl)NC(C)=O + hydrogen chloride (Cl) | -32.3 |
| CCC(C)CCS(C)(=O)=O + chlorine (ClCl) = CCC(C)CCS(=O)(=O)CCl + hydrogen chloride (Cl) | -23.7 |
| CCC(C)CCS(C)(=O)=O + methane (C) = ethane (CC) + CCCCCS(C)(=O)=O | 3.3 |
| CCC(C)CCS(C)(=O)=O + chlorine (ClCl) = CCC(C)(Cl)CCS(C)(=O)=O + hydrogen chloride (Cl) | -33.9 |
| CCC(C)CCS(C)(=O)=O + methane (C) = propane (CCC) + CCCCS(C)(=O)=O | 3.4 |
| CCC(C)CCSC + chlorine (ClCl) = CCC(C)(Cl)CCSC + hydrogen chloride (Cl) | -33.6 |
| CCC(C)CCSC + methane (C) = CCC(C)C + CCSC | 2.5 |
| CCC(C)CCSC + hydrogen peroxide (OO) = CCC(C)CCS(C)=O + water (O) | -52.8 |
| CCC(C)CCSC + methane (C) = ethane (CC) + CCCCCSC | 3.6 |